Bonds broken and formed, computed (gas phase, 298.15 K, bond dissociation enthalpies in kcal/mol, ±0.6 kcal/mol)

COC(=O)C1C=C(c2ccc(F)cc2)C1 + F -> CF + O=C(O)C1C=C(c2ccc(F)cc2)C1; broken C-O in COC(=O)C1C=C(c2ccc(F)cc2)C1 87.4, F-H in F 136.3; formed C-F in CF 110.3, O-H in O=C(O)C1C=C(c2ccc(F)cc2)C1 109.3; ΔH 223.7 - 219.6 = 4.1 kcal/mol